Isomers, computed (gas phase, 298.15 K)

C15H18N2O2S (±0.3 kcal/mol):

| isomer | ΔH relative to the lowest isomer listed (kcal/mol) |
| --- | --- |
| CCOC(=O)[C@@H]1C[C@@H](C#N)S[C@@H](Nc2ccccc2)C1 | 0.4 |
| CCOC(=O)[C@H]1C[C@@H](C#N)S[C@H](Nc2ccccc2)C1 | 2.4 |
| CCOC(=O)[C@@H]1C[C@H](C#N)S[C@H](Nc2ccccc2)C1 | 2.7 |
| CCOC(=O)[C@@H]1C[C@@H](C#N)S[C@H](Nc2ccccc2)C1 | 0.0 |

C4H10BNO3 (±0.19 kcal/mol):

| isomer | ΔH relative to the lowest isomer listed (kcal/mol) |
| --- | --- |
| CC/C(CB(O)O)=N\O | 1.2 |
| CC/C(CB(O)O)=N/O | 0.0 |

C6H6O2 (±0.18 kcal/mol):

| isomer | ΔH relative to the lowest isomer listed (kcal/mol) |
| --- | --- |
| CC#C/C=C\C(=O)O | 2.4 |
| CC#C/C=C/C(=O)O | 0.0 |

C4H10N2O (±0.3 kcal/mol):

| isomer | ΔH relative to the lowest isomer listed (kcal/mol) |
| --- | --- |
| NC/N=C/CCO | 0.0 |
| NCC/N=C/CO | 2.5 |
| COC/C=N/CN | 14.3 |

C10H25BN2O4Si (±0.3 kcal/mol):

| isomer | ΔH relative to the lowest isomer listed (kcal/mol) |
| --- | --- |
| COC[Si@@](C)(CN)[C@H]1CO[C@@H](N)C[C@@H](B(O)O)C1 | 2.5 |
| COC[Si@@](C)(CN)[C@H]1CO[C@@H](N)C[C@H](B(O)O)C1 | 0.0 |
| COC[Si@@](C)(CN)[C@@H]1CO[C@@H](N)C[C@H](B(O)O)C1 | 5.1 |
| COC[Si@@](C)(CN)[C@@H]1CO[C@H](N)C[C@H](B(O)O)C1 | 2.6 |

C13H23OP (±0.2 kcal/mol):

| isomer | ΔH relative to the lowest isomer listed (kcal/mol) |
| --- | --- |
| CC(=O)[C@@H]1CC[C@H]2CCC[C@]2(P(C)C)C1 | 3.2 |
| CC(=O)[C@@H]1CC[C@@H]2CCC[C@@]2(P(C)C)C1 | 8.5 |
| CC(=O)[C@@H]1CC[C@H]2CCC[C@@]2(P(C)C)C1 | 0.3 |
| CC(=O)[C@@H]1CC[C@@H]2CCC[C@]2(P(C)C)C1 | 0.0 |

C7H4F6N4O4S (±0.9 kcal/mol):

| isomer | ΔH relative to the lowest isomer listed (kcal/mol) |
| --- | --- |
| O=[N+]([O-])CN/C=C(/OC(F)(F)F)c1nsnc1OC(F)(F)F | 24.6 |
| N#Cc1nc(S(=O)(=O)[C@@H](CO)OC(F)(F)F)nn1C(F)(F)F | 0.0 |

C9H12O (±0.2 kcal/mol):

| isomer | ΔH relative to the lowest isomer listed (kcal/mol) |
| --- | --- |
| C#C[C@@H]1C[C@H](C2CC2)CO1 | 0.3 |
| C#C[C@@H]1C[C@@H](C2CC2)CO1 | 0.0 |